Computed electron affinities of radicals (isolated molecules, 298.15 K, from a machine-learned potential, ±0.5 kcal/mol):

radical	anion	electron affinity (kcal/mol)
O=C[CH]C=Cc1cccc(C(=O)O)c1	O=C[CH-]C=Cc1cccc(C(=O)O)c1	52.8
[O]C(=O)c1cccc(C=CCC=O)c1	O=CCC=Cc1cccc(C(=O)[O-])c1	87.1
CC(C)(C)C(N)([O])CB(O)O	CC(C)(C)C(N)([O-])CB(O)O	59.1
CC(C)(C)C(N)(O)CB([O])O	CC(C)(C)C(N)(O)CB([O-])O	85.5
[CH2]C(=O)c1cccc2ccc(Cl)cc12	[CH2-]C(=O)c1cccc2ccc(Cl)cc12	53.7
[O]C(=O)CON=O	O=NOCC(=O)[O-]	91.5
C=C(C)CC([NH])(O)C1CC1	C=C(C)CC([NH-])(O)C1CC1	37.8
C=C(C)CC(N)([O])C1CC1	C=C(C)CC(N)([O-])C1CC1	56.9
[CH2]C(=O)c1ccc(Cc2ccccc2)nn1	[CH2-]C(=O)c1ccc(Cc2ccccc2)nn1	51.6